## Reaction enthalpies from bond strengths (computed, isolated molecules, 298.15 K, bond dissociation enthalpies in kJ/mol, from a machine-learned potential, ±2 kJ/mol)

CC(C)c1cocn1 + O -> CC(C)O + c1cocn1: ΔH 57.1 kJ/mol
  broken: C-C in CC(C)c1cocn1 458.2, O-H in O 496.4
  formed: C-O in CC(C)O 398.9, C-H in c1cocn1 498.6